Computed geometry (gas phase, Å, at the energy minimum)

16
C5H7ClO3
Cl 2.280 1.596 -0.204
C 1.317 0.430 -1.155
H 0.306 0.558 2.379
C 0.354 -0.322 -0.257
C -0.643 0.598 0.402
H 0.914 -0.832 0.532
H -1.175 1.273 -0.260
H 2.008 -0.250 -1.637
O -0.072 -1.656 -2.212
H -0.968 1.869 2.170
C -0.527 0.950 1.811
O -1.485 -0.033 1.382
H 0.787 0.993 -1.918
O -1.299 -2.086 -0.416
H -1.443 -1.685 0.456
C -0.352 -1.405 -1.073

Structure: O=C(O)[C@@H](CCl)[C@@H]1CO1

16
C5H7ClO3
Cl -0.776 -0.242 2.606
O -1.952 0.787 -0.806
H 0.087 -2.351 -2.198
H 1.419 -0.345 1.778
C 0.583 0.322 1.594
C 0.020 -1.108 -0.385
H -0.827 -1.642 0.028
C -0.988 1.148 -0.186
C 0.221 0.294 0.117
H -1.660 2.870 0.077
C 0.546 -1.522 -1.678
O -0.851 2.394 0.306
O 1.226 -1.870 -0.464
H 1.070 0.734 -0.416
H 0.822 1.328 1.921
H 1.062 -0.797 -2.295

Structure: O=C(O)[C@@H](CCl)[C@H]1CO1

17
C5H7ClF2O2
C 0.044 -0.796 0.081
Cl -1.414 -1.378 -2.151
C 0.921 0.174 -0.716
C -0.013 -0.457 1.557
H 1.099 -0.235 -1.709
O -1.022 -0.382 2.206
H 1.084 -0.086 3.017
O 1.214 -0.293 2.083
C -1.385 -0.920 -0.426
H 1.880 0.298 -0.219
C 0.309 1.537 -0.890
F 1.208 2.364 -1.480
H -1.922 -1.689 0.118
H -1.931 0.013 -0.327
H 0.522 -1.777 0.019
F 0.006 2.074 0.328
H -0.599 1.551 -1.491

Structure: O=C(O)[C@@H](CCl)CC(F)F

21
C7H11ClO2
H -1.631 -0.544 -1.152
H 0.804 -2.461 -1.557
C 1.237 -1.482 -1.700
Cl -2.360 2.133 -1.158
H -2.125 0.257 1.068
C -1.143 0.496 0.653
C 1.774 -0.778 -0.484
H 1.753 -1.345 -2.637
H -0.808 -1.534 0.043
H 0.558 0.603 -1.695
H 2.654 -0.163 -0.595
H 1.699 -1.299 0.459
H -1.419 2.622 0.932
O 0.587 1.302 2.138
H 0.448 -0.728 3.134
H -0.189 2.211 -0.261
C -0.818 -0.549 -0.426
C 0.494 -0.313 -1.123
C -0.157 0.420 1.795
C -1.155 1.927 0.143
O -0.204 -0.773 2.423

Structure: O=C(O)[C@@H](CCl)CC1CC1

19
C6H9ClO3
H 1.154 -2.365 0.082
C -0.445 1.206 1.128
H 1.019 -0.310 1.336
O -0.316 1.247 -1.947
C 0.581 0.286 0.533
H -0.904 2.406 2.923
C 0.870 -1.840 -0.825
H -1.223 -0.228 -3.418
H -0.946 -1.096 -0.067
H 1.376 0.867 0.068
C -0.033 -0.663 -0.490
H 0.284 1.031 3.194
C -0.468 1.485 2.560
O -0.998 -0.767 -2.649
H 0.389 -2.524 -1.514
Cl 2.385 -1.303 -1.608
O -1.401 0.564 1.985
H -0.881 1.935 0.457
C -0.444 0.069 -1.748

Structure: O=C(O)[C@@H](CCl)C[C@@H]1CO1

19
C6H9ClO3
H 1.408 1.736 -2.481
H -0.211 0.108 -1.714
H -3.460 -1.723 0.802
C -0.134 -0.399 1.723
H 0.637 0.330 1.951
C 1.456 0.720 -0.533
H 2.946 2.019 -1.515
C -1.875 -1.081 0.057
O -2.767 -1.106 1.069
O -2.016 -1.722 -0.949
C 0.290 -0.187 -0.794
Cl 0.628 -2.013 1.822
C 1.917 1.685 -1.527
O 1.134 2.112 -0.407
H 2.179 0.378 0.200
H -0.901 -0.369 2.487
H -1.150 0.865 0.394
H 0.644 -1.209 -0.931
C -0.724 -0.143 0.345

Structure: O=C(O)[C@@H](CCl)C[C@H]1CO1